Computed enthalpies of isomers (isolated molecules, 298.15 K):

C3H7FO2 (±1.2 kJ/mol)

isomer: ΔH relative to the lowest isomer listed (kJ/mol)
OCC(F)CO: 56
COC[C@H](O)F: 66
COCOCF: 98
OOCCCF: 295
CO[C@H](F)CO: 65
C[C@H](O)[C@@H](O)F: 0

C12H10ClNO (±3 kJ/mol)

N#Cc1ccc(CC(=O)/C=C/CCl)cc1: 16
N#CCCC(=O)/C=C/c1ccc(Cl)cc1: 0

C12H17N3OS (±1.1 kJ/mol)

O=C(Nc1ccsc1)[C@H]1CCC[C@H]2NCN[C@H]21: 2
O=C(Nc1ccsc1)[C@H]1CCC[C@@H]2NCN[C@H]21: 2
O=C(Nc1ccsc1)[C@H]1CCC[C@@H]2NCN[C@@H]21: 0
O=C(Nc1ccsc1)[C@H]1CCC[C@H]2NCN[C@@H]21: 3